Computed geometry (isolated molecules, Å, at the energy minimum)

Cl[C@H]1C[C@H]1C#CN1SC[C@@H]2SCNC[C@H]21, C10H13ClN2S2

Rotational constants (GHz): 0.732, 0.234, 0.185

28
C10H13ClN2S2
Cl 0.73 0.62 -3.73
H -0.51 -2.18 -0.33
H -1.47 2.49 -3.51
H -0.62 4.06 -3.91
S 0.55 -2.25 3.12
C -0.67 -1.25 2.26
C -0.24 2.04 -1.15
H -1.50 -1.89 1.94
H 2.25 -2.06 0.65
H -0.40 0.45 3.56
S -2.08 0.92 1.87
C 0.72 2.35 -3.48
N -1.10 0.30 0.52
H 1.57 2.83 -3.94
C 0.23 2.93 -2.17
H 0.82 -0.02 1.36
N 1.38 -2.55 0.48
C -0.66 1.25 -0.34
C -0.05 -0.60 1.03
H -1.92 -0.42 3.84
H 0.09 -3.87 1.40
C 0.37 -1.62 -0.02
H 1.77 -3.94 1.97
C -1.21 -0.10 3.09
H 0.76 -1.10 -0.90
C -0.58 3.08 -3.45
C 0.97 -3.27 1.65
H 0.78 3.80 -1.83

Cl[C@H]1C[C@H]1C#CN1SC[C@@H]2SCNC[C@@H]21, C10H13ClN2S2

Rotational constants (GHz): 0.727, 0.266, 0.228

28
C10H13ClN2S2
H 0.44 0.64 4.72
S 2.44 -0.08 -0.42
C -1.57 -0.67 -3.33
C -1.47 0.57 -4.19
H 1.74 2.20 0.09
H -0.67 1.25 -3.94
H 2.43 1.36 1.50
N 0.64 -1.01 3.46
C 1.11 -1.40 2.14
C 1.78 1.26 0.63
Cl -2.61 1.46 -1.80
C 0.36 -0.74 0.99
H -0.33 -1.29 3.59
N 1.01 -1.08 -0.30
C 0.78 0.40 3.71
S -0.21 1.48 2.61
H -3.58 0.25 -3.58
H -0.67 -1.10 0.95
C -2.58 0.44 -3.22
H -1.70 0.48 -5.24
C 0.17 -0.95 -1.36
H -0.34 1.15 0.29
H 1.02 -2.48 2.04
H -1.94 -1.57 -3.81
C -0.62 -0.87 -2.27
C 0.37 0.80 1.04
H 2.17 -1.16 2.08
H 1.83 0.66 3.62

Cl[C@H]1C[C@H]2NCN[C@H]2O[C@H](Br)N1, C6H11BrClN3O

Rotational constants (GHz): 0.660, 0.496, 0.302

23
C6H11BrClN3O
H 0.57 1.58 -2.59
H -1.96 0.25 2.68
H -0.93 -0.16 -2.73
Br 2.07 2.98 -0.81
C -0.96 -0.35 0.25
C 0.03 0.73 0.80
H -0.28 1.74 0.53
C -0.05 -0.30 -2.11
H -0.55 -1.95 1.43
C -0.36 -1.16 -0.89
N -1.26 -1.22 1.39
Cl 1.08 -1.27 -3.19
H 0.94 0.12 2.48
N 0.46 0.98 -1.78
H 2.51 0.59 -1.30
C 1.60 1.05 -0.92
C -1.05 -0.34 2.54
H 0.56 -1.63 -0.54
O 1.35 0.51 0.31
H -1.88 0.14 -0.06
N 0.06 0.56 2.24
H -1.05 -1.95 -1.19
H -0.87 -0.91 3.45